# Enthalpies of isomers (calculated, isolated molecules, 298.15 K)

## C4H10Si (±0.15 kcal/mol)

{"isomer": "CC/C=C/[SiH3]", "enthalpy_above_the_lowest_of_these_kcal_per_mol": 0.0}
{"isomer": "CC/C=C\\[SiH3]", "enthalpy_above_the_lowest_of_these_kcal_per_mol": 1.6}

## C8H9NOS (±0.2 kcal/mol)

{"isomer": "C/N=C(/C=O)Cc1cccs1", "enthalpy_above_the_lowest_of_these_kcal_per_mol": 0.0}
{"isomer": "C/N=C(\\C=O)Cc1cccs1", "enthalpy_above_the_lowest_of_these_kcal_per_mol": 4.7}

## C14H20F2N2O3S2 (±0.3 kcal/mol)

{"isomer": "CC(C)c1n[nH]c2c1C[C@H]2O[C@H]1C[C@](C(F)F)(S(C)(=O)=O)CS1", "enthalpy_above_the_lowest_of_these_kcal_per_mol": 0.0}
{"isomer": "CC(C)c1n[nH]c2c1C[C@H]2O[C@H]1C[C@@](C(F)F)(S(C)(=O)=O)CS1", "enthalpy_above_the_lowest_of_these_kcal_per_mol": 0.8}
{"isomer": "CC(C)c1n[nH]c2c1C[C@H]2O[C@@H]1C[C@@](C(F)F)(S(C)(=O)=O)CS1", "enthalpy_above_the_lowest_of_these_kcal_per_mol": 0.9}
{"isomer": "CC(C)c1n[nH]c2c1C[C@H]2O[C@@H]1C[C@](C(F)F)(S(C)(=O)=O)CS1", "enthalpy_above_the_lowest_of_these_kcal_per_mol": 1.4}

## C7H9ClO2 (±0.2 kcal/mol)

{"isomer": "COC(=O)[C@H]1C[C@@H]1/C=C\\Cl", "enthalpy_above_the_lowest_of_these_kcal_per_mol": 0.0}
{"isomer": "COC(=O)[C@H]1C[C@H]1/C=C\\Cl", "enthalpy_above_the_lowest_of_these_kcal_per_mol": 0.4}
{"isomer": "COC(=O)[C@H]1C[C@@H]1/C=C/Cl", "enthalpy_above_the_lowest_of_these_kcal_per_mol": 1.3}
{"isomer": "COC(=O)[C@H]1C[C@H]1/C=C/Cl", "enthalpy_above_the_lowest_of_these_kcal_per_mol": 3.1}

## C10H14F3N3O (±0.3 kcal/mol)

{"isomer": "OCC[C@H]1Cc2n[nH]nc2CC[C@H]1C(F)(F)F", "enthalpy_above_the_lowest_of_these_kcal_per_mol": 0.0}
{"isomer": "OCC[C@H]1Cc2n[nH]nc2CC[C@@H]1C(F)(F)F", "enthalpy_above_the_lowest_of_these_kcal_per_mol": 2.0}

## C9H11N (±0.5 kcal/mol)

{"isomer": "C=C(C)c1cccnc1C", "enthalpy_above_the_lowest_of_these_kcal_per_mol": 0.0}
{"isomer": "C/N=C/Cc1ccccc1", "enthalpy_above_the_lowest_of_these_kcal_per_mol": 2.1}
{"isomer": "C=C[C@H]1C=CCC[C@@H]1C#N", "enthalpy_above_the_lowest_of_these_kcal_per_mol": 15.6}
{"isomer": "N#CC#CC1CCCCC1", "enthalpy_above_the_lowest_of_these_kcal_per_mol": 26.5}
{"isomer": "N#CCC1=C[C@H](C2CC2)C1", "enthalpy_above_the_lowest_of_these_kcal_per_mol": 48.2}
{"isomer": "CC#CC/C(C#CC)=N/C", "enthalpy_above_the_lowest_of_these_kcal_per_mol": 74.1}

## C13H22N6O3S2 (±0.3 kcal/mol)

{"isomer": "NN[C@H]1SCC[C@H](/N=C/NC(=O)c2c[nH]c(COCO)n2)C[C@@H]1S", "enthalpy_above_the_lowest_of_these_kcal_per_mol": 0.0}
{"isomer": "NN[C@H]1SCC[C@H](/N=C/NC(=O)c2c[nH]c(COCO)n2)C[C@H]1S", "enthalpy_above_the_lowest_of_these_kcal_per_mol": 3.3}
{"isomer": "NN[C@H]1SCC[C@H](/N=C\\NC(=O)c2c[nH]c(COCO)n2)C[C@@H]1S", "enthalpy_above_the_lowest_of_these_kcal_per_mol": 5.0}
{"isomer": "NN[C@H]1SCC[C@H](/N=C\\NC(=O)c2c[nH]c(COCO)n2)C[C@H]1S", "enthalpy_above_the_lowest_of_these_kcal_per_mol": 8.7}

## C18H20F2N4 (±0.3 kcal/mol)

{"isomer": "CN[C@H]1[C@H](C#Cc2c(C(F)F)ccc3cnnnc23)C[C@@H]1C(C)C", "enthalpy_above_the_lowest_of_these_kcal_per_mol": 0.0}
{"isomer": "CN[C@H]1[C@H](C(C)C)C[C@H]1C#Cc1c(C(F)F)ccc2cnnnc12", "enthalpy_above_the_lowest_of_these_kcal_per_mol": 0.2}
{"isomer": "CN[C@H]1[C@@H](C#Cc2c(C(F)F)ccc3cnnnc23)C[C@H]1C(C)C", "enthalpy_above_the_lowest_of_these_kcal_per_mol": 1.2}
{"isomer": "CN[C@@H]1[C@H](C(C)C)C[C@H]1C#Cc1c(C(F)F)ccc2cnnnc12", "enthalpy_above_the_lowest_of_these_kcal_per_mol": 2.5}